## Reaction energies, computed (gas phase, 298.15 K, from a machine-learned potential, ±0.8 kcal/mol)

{"reaction": "C#Cc1cccc(C(=O)O)c1 + 1-propanol (CCCO) = C#Cc1cccc(C(=O)OCCC)c1 + water (O)", "type": "reverse of the hydrolysis of the C(=O)-O bond", "heat_of_reaction_kcal_per_mol": -5.2, "gibbs_energy_of_reaction_kcal_per_mol": -3.6, "log10_k": 2.6}
{"reaction": "C#Cc1cccc(C(=O)OCCC)c1[N+](=O)[O-] + water (O) = C#Cc1cccc(C(=O)OCCC)c1 + nitric acid (O[N+](=O)[O-])", "type": "reverse of the nitration of the aromatic ring with nitric acid", "heat_of_reaction_kcal_per_mol": 22.0, "gibbs_energy_of_reaction_kcal_per_mol": 20.2, "log10_k": -14.8}
{"reaction": "C#Cc1ccc(Cl)c(C(=O)OCCC)c1 + hydrogen chloride (Cl) = C#Cc1cccc(C(=O)OCCC)c1 + chlorine (ClCl)", "type": "reverse of the chlorination of the aromatic ring", "heat_of_reaction_kcal_per_mol": 24.1, "gibbs_energy_of_reaction_kcal_per_mol": 23.4, "log10_k": -17.2}
{"reaction": "C=Cc1cccc(C(=O)OCCC)c1 = C#Cc1cccc(C(=O)OCCC)c1 + hydrogen ([H][H])", "type": "reverse of the hydrogenation of the C#C bond to C=C", "heat_of_reaction_kcal_per_mol": 41.1, "gibbs_energy_of_reaction_kcal_per_mol": 32.4, "log10_k": -23.7}
{"reaction": "C#Cc1ccc(Cl)c(C(=O)OCCl)c1 + hydrogen chloride (Cl) = C#Cc1cccc(C(=O)OCCl)c1 + chlorine (ClCl)", "type": "reverse of the chlorination of the aromatic ring", "heat_of_reaction_kcal_per_mol": 22.4, "gibbs_energy_of_reaction_kcal_per_mol": 22.3, "log10_k": -16.3}
{"reaction": "C#Cc1cccc(C(=O)O)c1 + OCCl = C#Cc1cccc(C(=O)OCCl)c1 + water (O)", "type": "reverse of the hydrolysis of the C(=O)-O bond", "heat_of_reaction_kcal_per_mol": -0.5, "gibbs_energy_of_reaction_kcal_per_mol": 1.2, "log10_k": -0.9}
{"reaction": "C#Cc1cc(Cl)cc(C(=O)OCCl)c1 + hydrogen chloride (Cl) = C#Cc1cccc(C(=O)OCCl)c1 + chlorine (ClCl)", "type": "reverse of the chlorination of the aromatic ring", "heat_of_reaction_kcal_per_mol": 26.9, "gibbs_energy_of_reaction_kcal_per_mol": 26.8, "log10_k": -19.6}
{"reaction": "acetylene (C#C) + Cc1cccc(C(=O)OCCl)c1 = C#Cc1cccc(C(=O)OCCl)c1 + methane (C)", "type": "reverse of the exchange of groups with methane", "heat_of_reaction_kcal_per_mol": -8.5, "gibbs_energy_of_reaction_kcal_per_mol": -7.5, "log10_k": 5.5}
{"reaction": "C#Cc1cccc(C(=O)OC(N)Cl)c1 + hydrogen chloride (Cl) = C#Cc1cccc(C(=O)OCN)c1 + chlorine (ClCl)", "type": "reverse of the chlorination of a saturated carbon", "heat_of_reaction_kcal_per_mol": 28.7, "gibbs_energy_of_reaction_kcal_per_mol": 28.2, "log10_k": -20.7}
{"reaction": "C#Cc1cc(Cl)cc(C(=O)OCN)c1 + hydrogen chloride (Cl) = C#Cc1cccc(C(=O)OCN)c1 + chlorine (ClCl)", "type": "reverse of the chlorination of the aromatic ring", "heat_of_reaction_kcal_per_mol": 27.1, "gibbs_energy_of_reaction_kcal_per_mol": 27.0, "log10_k": -19.8}
{"reaction": "C=Cc1cccc(C(=O)OCN)c1 = C#Cc1cccc(C(=O)OCN)c1 + hydrogen ([H][H])", "type": "reverse of the hydrogenation of the C#C bond to C=C", "heat_of_reaction_kcal_per_mol": 39.8, "gibbs_energy_of_reaction_kcal_per_mol": 31.5, "log10_k": -23.1}
{"reaction": "acetylene (C#C) + Cc1cccc(C(=O)OCN)c1 = C#Cc1cccc(C(=O)OCN)c1 + methane (C)", "type": "reverse of the exchange of groups with methane", "heat_of_reaction_kcal_per_mol": -9.0, "gibbs_energy_of_reaction_kcal_per_mol": -7.8, "log10_k": 5.8}
{"reaction": "C#Cc1cccc(C(=O)OC(Cl)NC(C)=O)c1 + hydrogen chloride (Cl) = C#Cc1cccc(C(=O)OCNC(C)=O)c1 + chlorine (ClCl)", "type": "reverse of the chlorination of a saturated carbon", "heat_of_reaction_kcal_per_mol": 25.9, "gibbs_energy_of_reaction_kcal_per_mol": 25.7, "log10_k": -18.8}
{"reaction": "C#Cc1cc(C(=O)OCNC(C)=O)ccc1[N+](=O)[O-] + water (O) = C#Cc1cccc(C(=O)OCNC(C)=O)c1 + nitric acid (O[N+](=O)[O-])", "type": "reverse of the nitration of the aromatic ring with nitric acid", "heat_of_reaction_kcal_per_mol": 24.1, "gibbs_energy_of_reaction_kcal_per_mol": 22.6, "log10_k": -16.6}
{"reaction": "C#Cc1cc(Cl)cc(C(=O)OCNC(C)=O)c1 + hydrogen chloride (Cl) = C#Cc1cccc(C(=O)OCNC(C)=O)c1 + chlorine (ClCl)", "type": "reverse of the chlorination of the aromatic ring", "heat_of_reaction_kcal_per_mol": 28.3, "gibbs_energy_of_reaction_kcal_per_mol": 27.7, "log10_k": -20.3}
{"reaction": "C#Cc1cccc(C(=O)OCNC(=O)CCl)c1 + hydrogen chloride (Cl) = C#Cc1cccc(C(=O)OCNC(C)=O)c1 + chlorine (ClCl)", "type": "reverse of the chlorination of a saturated carbon", "heat_of_reaction_kcal_per_mol": 26.1, "gibbs_energy_of_reaction_kcal_per_mol": 24.6, "log10_k": -18.1}
{"reaction": "acetylene (C#C) + Cc1cccc(C(=O)OCO)c1 = C#Cc1cccc(C(=O)OCO)c1 + methane (C)", "type": "reverse of the exchange of groups with methane", "heat_of_reaction_kcal_per_mol": -7.4, "gibbs_energy_of_reaction_kcal_per_mol": -6.7, "log10_k": 4.9}
{"reaction": "C#Cc1cccc(C(=O)O)c1 + OCO = C#Cc1cccc(C(=O)OCO)c1 + water (O)", "type": "reverse of the hydrolysis of the C(=O)-O bond", "heat_of_reaction_kcal_per_mol": -3.6, "gibbs_energy_of_reaction_kcal_per_mol": -2.2, "log10_k": 1.6}
{"reaction": "C=Cc1cccc(C(=O)OCO)c1 = C#Cc1cccc(C(=O)OCO)c1 + hydrogen ([H][H])", "type": "reverse of the hydrogenation of the C#C bond to C=C", "heat_of_reaction_kcal_per_mol": 41.3, "gibbs_energy_of_reaction_kcal_per_mol": 32.6, "log10_k": -23.9}
{"reaction": "C#Cc1cccc(C(=O)OC(O)Cl)c1 + hydrogen chloride (Cl) = C#Cc1cccc(C(=O)OCO)c1 + chlorine (ClCl)", "type": "reverse of the chlorination of a saturated carbon", "heat_of_reaction_kcal_per_mol": 29.7, "gibbs_energy_of_reaction_kcal_per_mol": 28.6, "log10_k": -21.0}
{"reaction": "C=Cc1cccc(C(=O)OCOC(C)=O)c1 = C#Cc1cccc(C(=O)OCOC(C)=O)c1 + hydrogen ([H][H])", "type": "reverse of the hydrogenation of the C#C bond to C=C", "heat_of_reaction_kcal_per_mol": 41.3, "gibbs_energy_of_reaction_kcal_per_mol": 32.5, "log10_k": -23.8}
{"reaction": "C#Cc1cccc(C(=O)OCOC(=O)CCl)c1 + hydrogen chloride (Cl) = C#Cc1cccc(C(=O)OCOC(C)=O)c1 + chlorine (ClCl)", "type": "reverse of the chlorination of a saturated carbon", "heat_of_reaction_kcal_per_mol": 22.1, "gibbs_energy_of_reaction_kcal_per_mol": 20.7, "log10_k": -15.2}
{"reaction": "C#Cc1cccc(C(=O)OC(Cl)OC(C)=O)c1 + hydrogen chloride (Cl) = C#Cc1cccc(C(=O)OCOC(C)=O)c1 + chlorine (ClCl)", "type": "reverse of the chlorination of a saturated carbon", "heat_of_reaction_kcal_per_mol": 27.7, "gibbs_energy_of_reaction_kcal_per_mol": 26.9, "log10_k": -19.7}
{"reaction": "C#Cc1cccc(C(=O)O)c1 + CC(=O)OCO = C#Cc1cccc(C(=O)OCOC(C)=O)c1 + water (O)", "type": "reverse of the hydrolysis of the C(=O)-O bond", "heat_of_reaction_kcal_per_mol": 1.4, "gibbs_energy_of_reaction_kcal_per_mol": 3.1, "log10_k": -2.3}
{"reaction": "C#Cc1ccc([N+](=O)[O-])c(C(=O)OCOC)c1 + water (O) = C#Cc1cccc(C(=O)OCOC)c1 + nitric acid (O[N+](=O)[O-])", "type": "reverse of the nitration of the aromatic ring with nitric acid", "heat_of_reaction_kcal_per_mol": 23.6, "gibbs_energy_of_reaction_kcal_per_mol": 22.3, "log10_k": -16.3}
{"reaction": "C#Cc1cccc(C(=O)O)c1 + COCO = C#Cc1cccc(C(=O)OCOC)c1 + water (O)", "type": "reverse of the hydrolysis of the C(=O)-O bond", "heat_of_reaction_kcal_per_mol": -1.2, "gibbs_energy_of_reaction_kcal_per_mol": 0.6, "log10_k": -0.4}
{"reaction": "C#Cc1cccc(C(=O)OC(Cl)OC)c1 + hydrogen chloride (Cl) = C#Cc1cccc(C(=O)OCOC)c1 + chlorine (ClCl)", "type": "reverse of the chlorination of a saturated carbon", "heat_of_reaction_kcal_per_mol": 31.1, "gibbs_energy_of_reaction_kcal_per_mol": 30.6, "log10_k": -22.4}
{"reaction": "C#Cc1cccc(C(=O)OCOC)c1Cl + hydrogen chloride (Cl) = C#Cc1cccc(C(=O)OCOC)c1 + chlorine (ClCl)", "type": "reverse of the chlorination of the aromatic ring", "heat_of_reaction_kcal_per_mol": 22.8, "gibbs_energy_of_reaction_kcal_per_mol": 22.1, "log10_k": -16.2}
{"reaction": "C#Cc1cccc(C(=O)OCS(C)(=O)=O)c1[N+](=O)[O-] + water (O) = C#Cc1cccc(C(=O)OCS(C)(=O)=O)c1 + nitric acid (O[N+](=O)[O-])", "type": "reverse of the nitration of the aromatic ring with nitric acid", "heat_of_reaction_kcal_per_mol": 20.9, "gibbs_energy_of_reaction_kcal_per_mol": 19.5, "log10_k": -14.3}
{"reaction": "C#Cc1cccc(C(=O)O)c1 + CS(=O)(=O)CO = C#Cc1cccc(C(=O)OCS(C)(=O)=O)c1 + water (O)", "type": "reverse of the hydrolysis of the C(=O)-O bond", "heat_of_reaction_kcal_per_mol": 0.3, "gibbs_energy_of_reaction_kcal_per_mol": 2.5, "log10_k": -1.9}
{"reaction": "C#Cc1cc(C(=O)OCS(C)(=O)=O)ccc1[N+](=O)[O-] + water (O) = C#Cc1cccc(C(=O)OCS(C)(=O)=O)c1 + nitric acid (O[N+](=O)[O-])", "type": "reverse of the nitration of the aromatic ring with nitric acid", "heat_of_reaction_kcal_per_mol": 23.4, "gibbs_energy_of_reaction_kcal_per_mol": 22.0, "log10_k": -16.1}
{"reaction": "C#Cc1cccc(C)c1 + CS(=O)(=O)COC=O = C#Cc1cccc(C(=O)OCS(C)(=O)=O)c1 + methane (C)", "type": "reverse of the exchange of groups with methane", "heat_of_reaction_kcal_per_mol": -10.6, "gibbs_energy_of_reaction_kcal_per_mol": -7.1, "log10_k": 5.2}
{"reaction": "C#Cc1ccc(Cl)c(C(=O)OCSC)c1 + hydrogen chloride (Cl) = C#Cc1cccc(C(=O)OCSC)c1 + chlorine (ClCl)", "type": "reverse of the chlorination of the aromatic ring", "heat_of_reaction_kcal_per_mol": 23.9, "gibbs_energy_of_reaction_kcal_per_mol": 23.2, "log10_k": -17.0}
{"reaction": "C#Cc1cccc(C(=O)OCSC)c1[N+](=O)[O-] + water (O) = C#Cc1cccc(C(=O)OCSC)c1 + nitric acid (O[N+](=O)[O-])", "type": "reverse of the nitration of the aromatic ring with nitric acid", "heat_of_reaction_kcal_per_mol": 22.3, "gibbs_energy_of_reaction_kcal_per_mol": 20.4, "log10_k": -15.0}
{"reaction": "C#Cc1cccc(C(=O)O)c1 + CSCO = C#Cc1cccc(C(=O)OCSC)c1 + water (O)", "type": "reverse of the hydrolysis of the C(=O)-O bond", "heat_of_reaction_kcal_per_mol": -2.1, "gibbs_energy_of_reaction_kcal_per_mol": -0.2, "log10_k": 0.2}
{"reaction": "acetylene (C#C) + CSCOC(=O)c1cccc(C)c1 = C#Cc1cccc(C(=O)OCSC)c1 + methane (C)", "type": "reverse of the exchange of groups with methane", "heat_of_reaction_kcal_per_mol": -7.5, "gibbs_energy_of_reaction_kcal_per_mol": -6.8, "log10_k": 5.0}
{"reaction": "C#Cc1cccc(C(=O)OCc2ccccc2[N+](=O)[O-])c1 + water (O) = C#Cc1cccc(C(=O)OCc2ccccc2)c1 + nitric acid (O[N+](=O)[O-])", "type": "reverse of the nitration of the aromatic ring with nitric acid", "heat_of_reaction_kcal_per_mol": 28.1, "gibbs_energy_of_reaction_kcal_per_mol": 26.1, "log10_k": -19.1}
{"reaction": "C#Cc1cccc(C(=O)OC(Cl)c2ccccc2)c1 + hydrogen chloride (Cl) = C#Cc1cccc(C(=O)OCc2ccccc2)c1 + chlorine (ClCl)", "type": "reverse of the chlorination of a saturated carbon", "heat_of_reaction_kcal_per_mol": 29.1, "gibbs_energy_of_reaction_kcal_per_mol": 28.7, "log10_k": -21.1}
{"reaction": "acetylene (C#C) + Cc1cccc(C(=O)OCc2ccccc2)c1 = C#Cc1cccc(C(=O)OCc2ccccc2)c1 + methane (C)", "type": "reverse of the exchange of groups with methane", "heat_of_reaction_kcal_per_mol": -7.6, "gibbs_energy_of_reaction_kcal_per_mol": -6.9, "log10_k": 5.0}
{"reaction": "C=Cc1cccc(C(=O)OCc2ccccc2)c1 = C#Cc1cccc(C(=O)OCc2ccccc2)c1 + hydrogen ([H][H])", "type": "reverse of the hydrogenation of the C#C bond to C=C", "heat_of_reaction_kcal_per_mol": 41.1, "gibbs_energy_of_reaction_kcal_per_mol": 32.4, "log10_k": -23.8}
{"reaction": "C=CCOC(=O)c1cc(C(=O)O)ccc1Cl + hydrogen chloride (Cl) = C=CCOC(=O)c1cccc(C(=O)O)c1 + chlorine (ClCl)", "type": "reverse of the chlorination of the aromatic ring", "heat_of_reaction_kcal_per_mol": 23.8, "gibbs_energy_of_reaction_kcal_per_mol": 23.6, "log10_k": -17.3}
{"reaction": "allyl alcohol (C=CCO) + O=C(O)c1cccc(C(=O)O)c1 = C=CCOC(=O)c1cccc(C(=O)O)c1 + water (O)", "type": "reverse of the hydrolysis of the C(=O)-O bond", "heat_of_reaction_kcal_per_mol": -4.1, "gibbs_energy_of_reaction_kcal_per_mol": -2.7, "log10_k": 2.0}
{"reaction": "O=C(O)c1cccc(C(=O)OCCCCl)c1 = C=CCOC(=O)c1cccc(C(=O)O)c1 + hydrogen chloride (Cl)", "type": "reverse of the addition of hydrogen chloride to the C=C bond", "heat_of_reaction_kcal_per_mol": 16.5, "gibbs_energy_of_reaction_kcal_per_mol": 5.2, "log10_k": -3.8}
{"reaction": "CC(Cl)COC(=O)c1cccc(C(=O)O)c1 = C=CCOC(=O)c1cccc(C(=O)O)c1 + hydrogen chloride (Cl)", "type": "reverse of the addition of hydrogen chloride to the C=C bond", "heat_of_reaction_kcal_per_mol": 18.0, "gibbs_energy_of_reaction_kcal_per_mol": 6.8, "log10_k": -5.0}
{"reaction": "COC(=O)c1cccc(C(=O)OCCCO)c1 = C=CCOC(=O)c1cccc(C(=O)OC)c1 + water (O)", "type": "reverse of the addition of water to the C=C bond", "heat_of_reaction_kcal_per_mol": 10.3, "gibbs_energy_of_reaction_kcal_per_mol": -1.2, "log10_k": 0.9}
{"reaction": "COC(=O)c1cccc(C(=O)OCCCBr)c1 = C=CCOC(=O)c1cccc(C(=O)OC)c1 + hydrogen bromide (Br)", "type": "reverse of the addition of hydrogen bromide to the C=C bond", "heat_of_reaction_kcal_per_mol": 18.7, "gibbs_energy_of_reaction_kcal_per_mol": 7.2, "log10_k": -5.3}
{"reaction": "allyl alcohol (C=CCO) + COC(=O)c1cccc(C(=O)O)c1 = C=CCOC(=O)c1cccc(C(=O)OC)c1 + water (O)", "type": "reverse of the hydrolysis of the C(=O)-O bond", "heat_of_reaction_kcal_per_mol": -4.0, "gibbs_energy_of_reaction_kcal_per_mol": -2.2, "log10_k": 1.6}
{"reaction": "propene (C=CC) + COC(=O)c1cccc(C(=O)OC)c1 = C=CCOC(=O)c1cccc(C(=O)OC)c1 + methane (C)", "type": "reverse of the exchange of groups with methane", "heat_of_reaction_kcal_per_mol": -3.6, "gibbs_energy_of_reaction_kcal_per_mol": -1.6, "log10_k": 1.2}